Conformers of CC(C)(C)[C@H](O[C@H]1CC[C@@H](S)CN1)n1ncnn1, calculated (isolated molecules, atoms numbered as in the SMILES, hydrogens last, from a machine-learned potential, ±0.1 kcal/mol)

conformer	shape	ΔE (kcal/mol)
1	C1-C2-C5-O6 173°; C2-C5-O6-C7 166°; C5-O6-C7-C8 172°; C9-C10-S11-H35 -179°; C2-C5-N14-N15 69°; O6 on C7 axial; S11 on C10 equatorial	0.00
2	C1-C2-C5-O6 -70°; C2-C5-O6-C7 162°; C5-O6-C7-C8 167°; C9-C10-S11-H35 -175°; C2-C5-N14-N15 -107°; O6 on C7 equatorial; S11 on C10 axial	0.93
3	C1-C2-C5-O6 -69°; C2-C5-O6-C7 163°; C5-O6-C7-C8 -56°; C9-C10-S11-H35 81°; C2-C5-N14-N15 -112°; O6 on C7 equatorial; S11 on C10 axial	2.11
4	C1-C2-C5-O6 174°; C2-C5-O6-C7 165°; C5-O6-C7-C8 100°; C9-C10-S11-H35 81°; C2-C5-N14-N15 -121°; O6 on C7 equatorial; S11 on C10 axial	3.43
5	C1-C2-C5-O6 -68°; C2-C5-O6-C7 165°; C5-O6-C7-C8 174°; C9-C10-S11-H35 -68°; C2-C5-N14-N15 -107°	4.12